Calculated conformers (isolated molecules, atoms numbered as in the SMILES, hydrogens last, machine-learned potential, ±0.1 kcal/mol)

**CC(=O)/C=N/C(=O)CCCl**

conformer: shape | energy above the lowest (kcal/mol)
1: C1-C2-C4-N5 0°; C4-N5-C6-O7 63°; N5-C6-C8-C9 44°; C6-C8-C9-Cl10 59° | 0.00
2: C1-C2-C4-N5 2°; C4-N5-C6-O7 63°; N5-C6-C8-C9 151°; C6-C8-C9-Cl10 -69° | 0.01
3: C1-C2-C4-N5 -2°; C4-N5-C6-O7 -60°; N5-C6-C8-C9 180°; C6-C8-C9-Cl10 180° | 0.14
4: C1-C2-C4-N5 -2°; C4-N5-C6-O7 -57°; N5-C6-C8-C9 82°; C6-C8-C9-Cl10 -180° | 1.43

**CC(=O)/C=N\C(=O)CCCl**

1: C1-C2-C4-N5 -167°; C4-N5-C6-O7 90°; N5-C6-C8-C9 163°; C6-C8-C9-Cl10 179° | 0.00
2: C1-C2-C4-N5 158°; C4-N5-C6-O7 -82°; N5-C6-C8-C9 151°; C6-C8-C9-Cl10 -73° | 1.12
3: C1-C2-C4-N5 157°; C4-N5-C6-O7 -78°; N5-C6-C8-C9 -49°; C6-C8-C9-Cl10 176° | 1.91

**CC(=O)/C=N/C(=O)CCc1ccccc1**

1: C1-C2-C4-N5 2°; C4-N5-C6-O7 78°; N5-C6-C8-C9 120°; C6-C8-C9-C10 -56°; C8-C9-C10-C11 105° | 0.00
2: C1-C2-C4-N5 -6°; C4-N5-C6-O7 55°; N5-C6-C8-C9 97°; C6-C8-C9-C10 -57°; C8-C9-C10-C11 110° | 0.65

**CC(=O)/C=N\C(=O)CCc1ccccc1**

1: C1-C2-C4-N5 163°; C4-N5-C6-O7 -87°; N5-C6-C8-C9 -161°; C6-C8-C9-C10 -179°; C8-C9-C10-C11 87° | 0.00
2: C1-C2-C4-N5 166°; C4-N5-C6-O7 -89°; N5-C6-C8-C9 -167°; C6-C8-C9-C10 178°; C8-C9-C10-C11 -90° | 0.00
3: C1-C2-C4-N5 -161°; C4-N5-C6-O7 84°; N5-C6-C8-C9 -149°; C6-C8-C9-C10 73°; C8-C9-C10-C11 86° | 0.52
4: C1-C2-C4-N5 -162°; C4-N5-C6-O7 84°; N5-C6-C8-C9 -60°; C6-C8-C9-C10 -61°; C8-C9-C10-C11 92° | 1.80

**CC(=O)/C=N\C(=O)Cc1ccc(C(F)(F)F)cc1**

1: C1-C2-C4-N5 -161°; C4-N5-C6-O7 86°; N5-C6-C8-C9 165°; C6-C8-C9-C10 82°; C11-C12-C13-F14 -32° | 0.00
2: C1-C2-C4-N5 161°; C4-N5-C6-O7 -86°; N5-C6-C8-C9 -167°; C6-C8-C9-C10 -82°; C11-C12-C13-F14 -33° | 0.03
3: C1-C2-C4-N5 163°; C4-N5-C6-O7 -88°; N5-C6-C8-C9 -164°; C6-C8-C9-C10 100°; C11-C12-C13-F14 -85° | 0.06
4: C1-C2-C4-N5 -161°; C4-N5-C6-O7 87°; N5-C6-C8-C9 -90°; C6-C8-C9-C10 115°; C11-C12-C13-F14 -147° | 0.43
5: C1-C2-C4-N5 162°; C4-N5-C6-O7 -87°; N5-C6-C8-C9 92°; C6-C8-C9-C10 62°; C11-C12-C13-F14 121° | 0.50

**CC(=O)CC(=O)/N=C/C(F)F**

1: C1-C2-C4-C5 178°; C2-C4-C5-O6 105°; C4-C5-N7-C8 110°; N7-C8-C9-F10 117° | 0.00
2: C1-C2-C4-C5 75°; C2-C4-C5-O6 -13°; C4-C5-N7-C8 -124°; N7-C8-C9-F10 126° | 1.43
3: C1-C2-C4-C5 176°; C2-C4-C5-O6 106°; C4-C5-N7-C8 109°; N7-C8-C9-F10 137° | 1.54
4: C1-C2-C4-C5 179°; C2-C4-C5-O6 105°; C4-C5-N7-C8 110°; N7-C8-C9-F10 19° | 1.55